Computed positions (Å), relaxed molecules. Atoms in the order of the SMILES, hydrogens last

atom	x (Å)	y (Å)	z (Å)
C1	-1.709	-0.581	-1.005
C2	-0.896	-0.554	0.281
C3	0.435	0.203	0.155
N4	1.275	-0.438	-0.844
C5	0.141	1.622	-0.174
N6	-0.111	2.711	-0.471
C7	1.140	0.136	1.504
Cl8	2.708	0.981	1.490
H9	-1.927	0.427	-1.355
H10	-1.186	-1.120	-1.795
H11	-2.655	-1.091	-0.837
H12	-0.650	-1.570	0.592
H13	-1.478	-0.087	1.077
H14	2.179	0.017	-0.875
H15	0.863	-0.350	-1.763
H16	0.535	0.598	2.277
H17	1.338	-0.905	1.742

SMILES: CC[C@@](N)(C#N)CCl

---

atom	x (Å)	y (Å)	z (Å)
C1	-1.974	-0.396	0.485
O2	-0.695	-1.013	0.625
N3	0.170	-0.487	-0.325
C4	0.907	0.585	0.096
O5	0.653	1.307	1.027
N6	1.963	0.936	-0.785
F7	2.454	-0.208	-1.459
H8	-1.898	0.674	0.669
H9	-2.381	-0.586	-0.507
H10	-2.595	-0.861	1.244
H11	0.645	-1.213	-0.837
H12	2.750	1.261	-0.233

SMILES: CONC(=O)NF

---

atom	x (Å)	y (Å)	z (Å)
N1	2.870	1.913	1.485
C2	2.007	1.145	1.533
C3	0.871	0.222	1.601
C4	-0.257	0.853	2.439
S5	0.182	1.141	4.167
C6	0.356	-0.141	0.224
C7	-0.295	-1.364	0.056
C8	-0.845	-1.711	-1.169
C9	-0.733	-0.812	-2.218
N10	-1.309	-1.171	-3.521
O11	-1.210	-0.356	-4.425
O12	-1.852	-2.260	-3.616
C13	-0.092	0.408	-2.084
C14	0.455	0.739	-0.851
H15	1.211	-0.680	2.112
H16	-0.595	1.775	1.970
H17	-1.096	0.161	2.460
H18	1.101	2.086	3.933
H19	-0.367	-2.053	0.887
H20	-1.347	-2.653	-1.322
H21	-0.024	1.072	-2.931
H22	0.972	1.682	-0.733

SMILES: N#C[C@@H](CS)c1ccc([N+](=O)[O-])cc1